Bonds broken and formed (computed, gas phase, 298.15 K, bond dissociation enthalpies in kJ/mol, ±2 kJ/mol):

C#CCC1C(=O)OCC1Br + CCl → C + C#CCC1C(=O)OCC1(Cl)Br: ΔH -1.0 kJ/mol
  broken: H-C in C#CCC1C(=O)OCC1Br 409.3, C-Cl in CCl 349.7
  formed: H-C in C 438.0, C-Cl in C#CCC1C(=O)OCC1(Cl)Br 322.0

OCC=NCS + ClCl → OCC=NC(S)Cl + Cl: ΔH -121.9 kJ/mol
  broken: C-H in OCC=NCS 347.7, Cl-Cl in ClCl 242.0
  formed: C-Cl in OCC=NC(S)Cl 280.5, H-Cl in Cl 431.1